Computed reaction thermochemistry (isolated molecules, 298.15 K, machine-learned potential, ±3 kJ/mol)

reaction: ΔH (kJ/mol)
N#CCCCC[N+](=O)[O-] + chlorine, ClCl = N#CCCCC(Cl)[N+](=O)[O-] + hydrogen chloride, Cl: -103
N#CCCCC[N+](=O)[O-] + 3 hydrogen, [H][H] = N#CCCCCN + 2 water, O: -430
N#CCCCF + chlorine, ClCl = N#CC(Cl)CCF + hydrogen chloride, Cl: -99
N#CCCCF + water, O = NC(=O)CCCF: -75
N#CCCCP(=O)(O)O + methane, C = hydrogen cyanide, C#N + CCCCP(=O)(O)O: 43
N#CCCCP(=O)(O)O + water, O = NC(=O)CCCP(=O)(O)O: -86
N#Cc1ccc(CCCCl)cc1 + nitric acid, O[N+](=O)[O-] = N#Cc1ccc(CCCCl)cc1[N+](=O)[O-] + water, O: -99
N#Cc1ccc(CCCCl)cc1 + chlorine, ClCl = N#Cc1ccc(CCCCl)c(Cl)c1 + hydrogen chloride, Cl: -121